Geometry and vibrations of C[S@@](=O)C[C@H](O)[C@@H](O)CCO, C6H14O4S, calculated (isolated molecules, Å, at the energy minimum):

25
C[S@@](=O)C[C@H](O)[C@@H](O)CCO
S 1.91 -0.44 -0.94
H -0.63 1.77 3.33
H -0.03 1.35 -0.32
O 1.65 0.10 -2.31
C -0.73 0.57 1.55
H 0.56 -1.77 0.50
H 4.00 -1.40 -1.41
H 2.66 -2.46 -1.93
H -0.35 2.67 1.83
H -2.64 2.23 1.45
H -0.25 -0.07 -2.48
H 3.12 -2.36 -0.20
C 0.45 -1.43 -0.53
O -2.31 2.26 2.35
H 0.27 0.20 1.78
H 0.42 -2.28 -1.20
C 3.04 -1.82 -1.14
C -0.96 1.88 2.29
C -0.83 -0.60 -0.71
H -1.46 -0.17 1.91
H -2.22 1.25 -1.20
C -0.85 0.72 0.05
O -1.08 -0.37 -2.08
O -2.09 1.36 -0.25
H -1.66 -1.20 -0.35

Frequencies (harmonic, cm-1): 43, 58, 65, 108, 169, 186, 201, 224, 236, 293, 315, 342, 370, 406, 429, 478, 484, 529, 535, 614, 673, 697, 712, 845, 876, 926, 936, 953, 967, 987, 1053, 1062, 1097, 1112, 1126, 1149, 1205, 1229, 1250, 1260, 1304, 1317, 1333, 1346, 1358, 1398, 1416, 1437, 1445, 1454, 1466, 1474, 1474, 1483, 1519, 2983, 2994, 3030, 3044, 3048, 3059, 3083, 3095, 3119, 3152, 3162, 3636, 3775, 3790
Zero-point energy: 132.1 kcal/mol
Entropy at 298.15 K (vibrations below 60 cm^-1 counted as 60): 469.7 J/(mol K)
Rotational constants (GHz): 1.737, 0.499, 0.439